Enthalpies of homolysis of CC(=O)Oc1cccc(NCS(C)(=O)=O)c1 (computed, gas phase, 298.15 K, machine-learned potential, ±0.6 kcal/mol)

bond	radicals formed	enthalpy of homolysis (kcal/mol)
C-H	CC(=O)Oc1[c]ccc(NCS(C)(=O)=O)c1 + hydrogen atom, [H]	115.3
C-H	CC(=O)Oc1cc[c]c(NCS(C)(=O)=O)c1 + hydrogen atom, [H]	111.8
C-H	CC(=O)Oc1c[c]cc(NCS(C)(=O)=O)c1 + hydrogen atom, [H]	110.5
C-H	CC(=O)Oc1[c]c(NCS(C)(=O)=O)ccc1 + hydrogen atom, [H]	109.8
C-H	[CH2]S(=O)(=O)CNc1cccc(OC(C)=O)c1 + hydrogen atom, [H]	102.2
C-N	CC(=O)Oc1c[c]ccc1 + CS(=O)(=O)C[NH]	101.3
C-O	CC([O])=O + CS(=O)(=O)CNc1c[c]ccc1	99.2
C-H	[CH2]C(=O)Oc1cccc(NCS(C)(=O)=O)c1 + hydrogen atom, [H]	95.9
C-C	methyl radical, [CH3] + CS(=O)(=O)CNc1cccc(O[C]=O)c1	92.4
N-H	CC(=O)Oc1cccc([N]CS(C)(=O)=O)c1 + hydrogen atom, [H]	88.3
C-H	CC(=O)Oc1cccc(N[CH]S(C)(=O)=O)c1 + hydrogen atom, [H]	87.0
C-N	CC(=O)Oc1cccc([NH])c1 + [CH2]S(C)(=O)=O	76.0
C-O	acetyl radical, C[C]=O + CS(=O)(=O)CNc1cccc([O])c1	75.1
C-S	CC(=O)Oc1cccc(NC[S](=O)=O)c1 + methyl radical, [CH3]	67.8
C-S	[CH2]Nc1cccc(OC(C)=O)c1 + C[S](=O)=O	62.7